# Reaction enthalpies from bond strengths, calculated (isolated molecules, 298.15 K, bond dissociation enthalpies in kJ/mol, ±2 kJ/mol)

CC(=O)OCC(O)(O)OC(F)(F)F + ammonia, N → CC(=O)ON + CC(O)(O)OC(F)(F)F: ΔH 155.9 kJ/mol
  broken: O-C in CC(=O)OCC(O)(O)OC(F)(F)F 386.1, N-H in ammonia, N 448.6
  formed: O-N in CC(=O)ON 238.4, C-H in CC(O)(O)OC(F)(F)F 440.4